Calculated conformers (isolated molecules, atoms numbered as in the SMILES, hydrogens last, machine-learned potential, ±0.004 eV):

NC(=O)c1ccc2cccc([N+](=O)[O-])c2c1

conformer  shape                                                      relative energy (eV)
1          H17-N1-C2-O3 7°; N1-C2-C4-C5 161°; C10-C11-N12-O13 35°     0.000
2          H17-N1-C2-O3 164°; N1-C2-C4-C5 164°; C10-C11-N12-O13 -33°  0.016
3          H17-N1-C2-O3 159°; N1-C2-C4-C5 -21°; C10-C11-N12-O13 141°  0.081

S=C(NBr)Nc1ccncc1

conformer  shape                                                  relative energy (eV)
1          S1-C2-N3-Br4 -151°; S1-C2-N5-C6 1°; C2-N5-C6-C7 169°   0.000
2          S1-C2-N3-Br4 131°; S1-C2-N5-C6 155°; C2-N5-C6-C7 -18°  0.072
3          S1-C2-N3-Br4 15°; S1-C2-N5-C6 172°; C2-N5-C6-C7 -31°   0.178
4          S1-C2-N3-Br4 -10°; S1-C2-N5-C6 7°; C2-N5-C6-C7 29°     0.256

O=S(=O)(N[C@@H]1CCC[C@@H]2CCSC[C@@H]21)c1cnon1

conformer  shape                                                                                                                                                       relative energy (eV)
1          O1-S2-N4-C5 43°; S2-N4-C5-C6 -83°; O1-S2-C15-C16 61°; N4 on C5 axial; C10 on C9 axial; C13 on C14 equatorial; C8 on C9 equatorial; C5 on C14 axial          0.000
2          O1-S2-N4-C5 -45°; S2-N4-C5-C6 -140°; O1-S2-C15-C16 -52°; N4 on C5 equatorial; C10 on C9 equatorial; C13 on C14 axial; C8 on C9 axial; C5 on C14 equatorial  0.033
3          O1-S2-N4-C5 -149°; S2-N4-C5-C6 -72°; O1-S2-C15-C16 96°; N4 on C5 axial; C10 on C9 axial; C13 on C14 equatorial; C8 on C9 equatorial; C5 on C14 axial        0.063
4          O1-S2-N4-C5 -180°; S2-N4-C5-C6 -92°; O1-S2-C15-C16 -81°; N4 on C5 equatorial; C10 on C9 equatorial; C13 on C14 axial; C8 on C9 axial; C5 on C14 equatorial  0.073
5          O1-S2-N4-C5 20°; S2-N4-C5-C6 -157°; O1-S2-C15-C16 153°; N4 on C5 equatorial; C10 on C9 equatorial; C13 on C14 axial; C8 on C9 axial; C5 on C14 equatorial   0.100

O=S(=O)(N[C@@H]1CCC[C@H]2CCSC[C@@H]21)c1cnon1

conformer  shape                                                                                                                                                            relative energy (eV)
1          O1-S2-N4-C5 -39°; S2-N4-C5-C6 -117°; O1-S2-C15-C16 -40°; N4 on C5 axial; C10 on C9 equatorial; C13 on C14 equatorial; C8 on C9 equatorial; C5 on C14 equatorial  0.000
2          O1-S2-N4-C5 -33°; S2-N4-C5-C6 -91°; O1-S2-C15-C16 -31°; N4 on C5 axial; C10 on C9 equatorial; C13 on C14 equatorial; C8 on C9 equatorial; C5 on C14 equatorial   0.021
3          O1-S2-N4-C5 178°; S2-N4-C5-C6 -87°; O1-S2-C15-C16 -96°; N4 on C5 axial; C10 on C9 equatorial; C13 on C14 equatorial; C8 on C9 equatorial; C5 on C14 equatorial   0.035
4          O1-S2-N4-C5 28°; S2-N4-C5-C6 -86°; O1-S2-C15-C16 92°; N4 on C5 axial; C10 on C9 equatorial; C13 on C14 equatorial; C8 on C9 equatorial; C5 on C14 equatorial     0.049
5          O1-S2-N4-C5 13°; S2-N4-C5-C6 -91°; O1-S2-C15-C16 36°; N4 on C5 axial; C10 on C9 equatorial; C13 on C14 equatorial; C8 on C9 equatorial; C5 on C14 equatorial     0.050

O=S(=O)(N[C@@H]1CCC[C@H]2CCSC[C@H]21)c1cnon1

conformer  shape                                                    relative energy (eV)
1          O1-S2-N4-C5 -179°; S2-N4-C5-C6 -141°; O1-S2-C15-C16 81°  0.000
2          O1-S2-N4-C5 43°; S2-N4-C5-C6 -96°; O1-S2-C15-C16 52°     0.014
3          O1-S2-N4-C5 -168°; S2-N4-C5-C6 -102°; O1-S2-C15-C16 97°  0.025
4          O1-S2-N4-C5 39°; S2-N4-C5-C6 -85°; O1-S2-C15-C16 42°     0.063

NCNC(=O)CC(N)=O

conformer  shape                                                                                                                      relative energy (eV)
1          H10-N1-C2-N3 -58°; N1-C2-N3-C4 -70°; C2-N3-C4-O5 -1°; N3-C4-C6-C7 -127°; C4-C6-C7-N8 -45°; hydrogen bond N8-H···O5 2.03 Å  0.000
2          H10-N1-C2-N3 -58°; N1-C2-N3-C4 -69°; C2-N3-C4-O5 0°; N3-C4-C6-C7 127°; C4-C6-C7-N8 44°; hydrogen bond N8-H···O5 2.02 Å     0.003
3          H10-N1-C2-N3 -57°; N1-C2-N3-C4 -69°; C2-N3-C4-O5 1°; N3-C4-C6-C7 32°; C4-C6-C7-N8 132°; hydrogen bond N3-H···O9 1.98 Å     0.010
4          H10-N1-C2-N3 165°; N1-C2-N3-C4 121°; C2-N3-C4-O5 5°; N3-C4-C6-C7 131°; C4-C6-C7-N8 43°; hydrogen bond N8-H···O5 2.00 Å     0.074